Bond strengths, calculated (gas phase, 298.15 K, some bonds left out, ±0.5 kcal/mol)

CSC(N)C(=O)OCC#N

{"bond": "C-S", "radicals_formed": "[CH3] + N#CCOC(=O)C(N)[S]", "bond_dissociation_enthalpy_kcal_per_mol": 74.7}
{"bond": "C-N", "radicals_formed": "CS[CH]C(=O)OCC#N + [NH2]", "bond_dissociation_enthalpy_kcal_per_mol": 71.8}
{"bond": "C-C", "radicals_formed": "CS[CH]N + N#CCO[C]=O", "bond_dissociation_enthalpy_kcal_per_mol": 84.0}
{"bond": "C-O", "radicals_formed": "CSC(N)[C]=O + N#CC[O]", "bond_dissociation_enthalpy_kcal_per_mol": 99.4}
{"bond": "C-C", "radicals_formed": "[CH2]OC(=O)C(N)SC + [C]#N", "bond_dissociation_enthalpy_kcal_per_mol": 113.0}
{"bond": "C-H", "radicals_formed": "[CH2]SC(N)C(=O)OCC#N + [H]", "bond_dissociation_enthalpy_kcal_per_mol": 94.5}
{"bond": "C-H", "radicals_formed": "CS[C](N)C(=O)OCC#N + [H]", "bond_dissociation_enthalpy_kcal_per_mol": 78.1}
{"bond": "N-H", "radicals_formed": "CSC([NH])C(=O)OCC#N + [H]", "bond_dissociation_enthalpy_kcal_per_mol": 100.3}
{"bond": "C-H", "radicals_formed": "CSC(N)C(=O)O[CH]C#N + [H]", "bond_dissociation_enthalpy_kcal_per_mol": 91.4}

COC(=O)c1ccc([N+](=O)[O-])[nH]1

{"bond": "C-O", "radicals_formed": "[CH3] + [O]C(=O)c1ccc([N+](=O)[O-])[nH]1", "bond_dissociation_enthalpy_kcal_per_mol": 91.0}
{"bond": "C-O", "radicals_formed": "C[O] + O=[C]c1ccc([N+](=O)[O-])[nH]1", "bond_dissociation_enthalpy_kcal_per_mol": 102.1}
{"bond": "C-C", "radicals_formed": "CO[C]=O + O=[N+]([O-])c1cc[c][nH]1", "bond_dissociation_enthalpy_kcal_per_mol": 116.4}
{"bond": "C-H", "radicals_formed": "[CH2]OC(=O)c1ccc([N+](=O)[O-])[nH]1 + [H]", "bond_dissociation_enthalpy_kcal_per_mol": 99.6}
{"bond": "C-H", "radicals_formed": "COC(=O)c1[c]cc([N+](=O)[O-])[nH]1 + [H]", "bond_dissociation_enthalpy_kcal_per_mol": 120.8}
{"bond": "C-H", "radicals_formed": "COC(=O)c1c[c]c([N+](=O)[O-])[nH]1 + [H]", "bond_dissociation_enthalpy_kcal_per_mol": 121.7}
{"bond": "N-H", "radicals_formed": "COC(=O)C1=CC=C([N+](=O)[O-])[N]1 + [H]", "bond_dissociation_enthalpy_kcal_per_mol": 103.8}
{"bond": "C-N", "radicals_formed": "COC(=O)c1cc[c][nH]1 + O=[N+][O-]", "bond_dissociation_enthalpy_kcal_per_mol": 78.8}

C=C(c1cc(C(C)(C)CC)[nH]n1)N(C)CCO

{"bond": "C-C", "radicals_formed": "C=[C]N(C)CCO + CCC(C)(C)c1c[c]n[nH]1", "bond_dissociation_enthalpy_kcal_per_mol": 115.3}
{"bond": "C-C", "radicals_formed": "C=C(c1c[c][nH]n1)N(C)CCO + CC[C](C)C", "bond_dissociation_enthalpy_kcal_per_mol": 107.8}
{"bond": "C-C", "radicals_formed": "C=C(c1cc([C](C)CC)[nH]n1)N(C)CCO + [CH3]", "bond_dissociation_enthalpy_kcal_per_mol": 73.0}
{"bond": "C-C", "radicals_formed": "C=C(c1cc([C](C)C)[nH]n1)N(C)CCO + [CH2]C", "bond_dissociation_enthalpy_kcal_per_mol": 74.9}
{"bond": "C-C", "radicals_formed": "[CH2]C(C)(C)c1cc(C(=C)N(C)CCO)n[nH]1 + [CH3]", "bond_dissociation_enthalpy_kcal_per_mol": 88.1}
{"bond": "C-N", "radicals_formed": "C=[C]c1cc(C(C)(C)CC)[nH]n1 + C[N]CCO", "bond_dissociation_enthalpy_kcal_per_mol": 88.7}
{"bond": "C-N", "radicals_formed": "C=C([N]CCO)c1cc(C(C)(C)CC)[nH]n1 + [CH3]", "bond_dissociation_enthalpy_kcal_per_mol": 66.3}
{"bond": "C-N", "radicals_formed": "C=C([N]C)c1cc(C(C)(C)CC)[nH]n1 + [CH2]CO", "bond_dissociation_enthalpy_kcal_per_mol": 70.2}
{"bond": "C-C", "radicals_formed": "[CH2]N(C)C(=C)c1cc(C(C)(C)CC)[nH]n1 + [CH2]O", "bond_dissociation_enthalpy_kcal_per_mol": 78.8}
{"bond": "C-O", "radicals_formed": "[CH2]CN(C)C(=C)c1cc(C(C)(C)CC)[nH]n1 + [OH]", "bond_dissociation_enthalpy_kcal_per_mol": 94.9}
{"bond": "C-H", "radicals_formed": "[CH]=C(c1cc(C(C)(C)CC)[nH]n1)N(C)CCO + [H]", "bond_dissociation_enthalpy_kcal_per_mol": 111.6}
{"bond": "C-H", "radicals_formed": "C=C(c1[c]c(C(C)(C)CC)[nH]n1)N(C)CCO + [H]", "bond_dissociation_enthalpy_kcal_per_mol": 118.4}
{"bond": "C-H", "radicals_formed": "[CH2]C(C)(CC)c1cc(C(=C)N(C)CCO)n[nH]1 + [H]", "bond_dissociation_enthalpy_kcal_per_mol": 98.7}
{"bond": "C-H", "radicals_formed": "C=C(c1cc(C(C)(C)[CH]C)[nH]n1)N(C)CCO + [H]", "bond_dissociation_enthalpy_kcal_per_mol": 98.6}
{"bond": "C-H", "radicals_formed": "[CH2]CC(C)(C)c1cc(C(=C)N(C)CCO)n[nH]1 + [H]", "bond_dissociation_enthalpy_kcal_per_mol": 101.1}
{"bond": "N-H", "radicals_formed": "C=C(C1=N[N]C(C(C)(C)CC)=C1)N(C)CCO + [H]", "bond_dissociation_enthalpy_kcal_per_mol": 98.3}
{"bond": "C-H", "radicals_formed": "[CH2]N(CCO)C(=C)c1cc(C(C)(C)CC)[nH]n1 + [H]", "bond_dissociation_enthalpy_kcal_per_mol": 91.3}
{"bond": "C-H", "radicals_formed": "C=C(c1cc(C(C)(C)CC)[nH]n1)N(C)[CH]CO + [H]", "bond_dissociation_enthalpy_kcal_per_mol": 93.6}
{"bond": "C-H", "radicals_formed": "C=C(c1cc(C(C)(C)CC)[nH]n1)N(C)C[CH]O + [H]", "bond_dissociation_enthalpy_kcal_per_mol": 89.3}
{"bond": "O-H", "radicals_formed": "C=C(c1cc(C(C)(C)CC)[nH]n1)N(C)CC[O] + [H]", "bond_dissociation_enthalpy_kcal_per_mol": 105.2}

COCNC(=S)Nc1ccc(C(F)(F)F)cc1

{"bond": "C-O", "radicals_formed": "[CH3] + [O]CNC(=S)Nc1ccc(C(F)(F)F)cc1", "bond_dissociation_enthalpy_kcal_per_mol": 84.0}
{"bond": "C-O", "radicals_formed": "C[O] + [CH2]NC(=S)Nc1ccc(C(F)(F)F)cc1", "bond_dissociation_enthalpy_kcal_per_mol": 83.1}
{"bond": "C-N", "radicals_formed": "[CH2]OC + [NH]C(=S)Nc1ccc(C(F)(F)F)cc1", "bond_dissociation_enthalpy_kcal_per_mol": 80.4}
{"bond": "C-N", "radicals_formed": "COC[NH] + FC(F)(F)c1ccc(N[C]=S)cc1", "bond_dissociation_enthalpy_kcal_per_mol": 90.4}
{"bond": "C-N", "radicals_formed": "COCN[C]=S + [NH]c1ccc(C(F)(F)F)cc1", "bond_dissociation_enthalpy_kcal_per_mol": 78.0}
{"bond": "C-N", "radicals_formed": "COCNC([NH])=S + FC(F)(F)c1cc[c]cc1", "bond_dissociation_enthalpy_kcal_per_mol": 95.4}
{"bond": "C-C", "radicals_formed": "COCNC(=S)Nc1cc[c]cc1 + F[C](F)F", "bond_dissociation_enthalpy_kcal_per_mol": 110.9}
{"bond": "C-F", "radicals_formed": "COCNC(=S)Nc1ccc([C](F)F)cc1 + [F]", "bond_dissociation_enthalpy_kcal_per_mol": 119.0}
{"bond": "C-H", "radicals_formed": "[CH2]OCNC(=S)Nc1ccc(C(F)(F)F)cc1 + [H]", "bond_dissociation_enthalpy_kcal_per_mol": 97.2}
{"bond": "C-H", "radicals_formed": "CO[CH]NC(=S)Nc1ccc(C(F)(F)F)cc1 + [H]", "bond_dissociation_enthalpy_kcal_per_mol": 94.8}
{"bond": "N-H", "radicals_formed": "COC[N]C(=S)Nc1ccc(C(F)(F)F)cc1 + [H]", "bond_dissociation_enthalpy_kcal_per_mol": 98.8}
{"bond": "N-H", "radicals_formed": "COCNC(=S)[N]c1ccc(C(F)(F)F)cc1 + [H]", "bond_dissociation_enthalpy_kcal_per_mol": 93.6}
{"bond": "C-H", "radicals_formed": "COCNC(=S)Nc1[c]cc(C(F)(F)F)cc1 + [H]", "bond_dissociation_enthalpy_kcal_per_mol": 108.1}
{"bond": "C-H", "radicals_formed": "COCNC(=S)Nc1c[c]c(C(F)(F)F)cc1 + [H]", "bond_dissociation_enthalpy_kcal_per_mol": 114.0}

CC(=O)OCNC(=O)CCN

{"bond": "C-C", "radicals_formed": "[CH3] + NCCC(=O)NCO[C]=O", "bond_dissociation_enthalpy_kcal_per_mol": 93.9}
{"bond": "C-O", "radicals_formed": "C[C]=O + NCCC(=O)NC[O]", "bond_dissociation_enthalpy_kcal_per_mol": 100.3}
{"bond": "C-O", "radicals_formed": "CC([O])=O + [CH2]NC(=O)CCN", "bond_dissociation_enthalpy_kcal_per_mol": 85.3}
{"bond": "C-N", "radicals_formed": "[CH2]OC(C)=O + [NH]C(=O)CCN", "bond_dissociation_enthalpy_kcal_per_mol": 100.2}
{"bond": "C-N", "radicals_formed": "CC(=O)OC[NH] + NCC[C]=O", "bond_dissociation_enthalpy_kcal_per_mol": 100.1}
{"bond": "C-C", "radicals_formed": "CC(=O)OCN[C]=O + [CH2]CN", "bond_dissociation_enthalpy_kcal_per_mol": 91.1}
{"bond": "C-C", "radicals_formed": "[CH2]C(=O)NCOC(C)=O + [CH2]N", "bond_dissociation_enthalpy_kcal_per_mol": 81.1}
{"bond": "C-N", "radicals_formed": "[CH2]CC(=O)NCOC(C)=O + [NH2]", "bond_dissociation_enthalpy_kcal_per_mol": 87.9}
{"bond": "C-H", "radicals_formed": "[CH2]C(=O)OCNC(=O)CCN + [H]", "bond_dissociation_enthalpy_kcal_per_mol": 98.4}
{"bond": "C-H", "radicals_formed": "CC(=O)O[CH]NC(=O)CCN + [H]", "bond_dissociation_enthalpy_kcal_per_mol": 98.2}
{"bond": "N-H", "radicals_formed": "CC(=O)OC[N]C(=O)CCN + [H]", "bond_dissociation_enthalpy_kcal_per_mol": 112.5}
{"bond": "C-H", "radicals_formed": "CC(=O)OCNC(=O)[CH]CN + [H]", "bond_dissociation_enthalpy_kcal_per_mol": 96.0}
{"bond": "C-H", "radicals_formed": "CC(=O)OCNC(=O)C[CH]N + [H]", "bond_dissociation_enthalpy_kcal_per_mol": 92.4}
{"bond": "N-H", "radicals_formed": "CC(=O)OCNC(=O)CC[NH] + [H]", "bond_dissociation_enthalpy_kcal_per_mol": 100.6}

CC(C)(C)C(Cl)CCO

{"bond": "C-C", "radicals_formed": "[CH3] + C[C](C)C(Cl)CCO", "bond_dissociation_enthalpy_kcal_per_mol": 84.2}
{"bond": "C-C", "radicals_formed": "C[C](C)C + OCC[CH]Cl", "bond_dissociation_enthalpy_kcal_per_mol": 84.9}
{"bond": "C-Cl", "radicals_formed": "CC(C)(C)[CH]CCO + [Cl]", "bond_dissociation_enthalpy_kcal_per_mol": 85.3}
{"bond": "C-C", "radicals_formed": "CC(C)(C)[CH]Cl + [CH2]CO", "bond_dissociation_enthalpy_kcal_per_mol": 87.7}
{"bond": "C-C", "radicals_formed": "[CH2]C(Cl)C(C)(C)C + [CH2]O", "bond_dissociation_enthalpy_kcal_per_mol": 86.2}
{"bond": "C-O", "radicals_formed": "[CH2]CC(Cl)C(C)(C)C + [OH]", "bond_dissociation_enthalpy_kcal_per_mol": 95.0}
{"bond": "C-H", "radicals_formed": "[CH2]C(C)(C)C(Cl)CCO + [H]", "bond_dissociation_enthalpy_kcal_per_mol": 102.3}
{"bond": "C-H", "radicals_formed": "CC(C)(C)[C](Cl)CCO + [H]", "bond_dissociation_enthalpy_kcal_per_mol": 96.4}
{"bond": "C-H", "radicals_formed": "CC(C)(C)C(Cl)[CH]CO + [H]", "bond_dissociation_enthalpy_kcal_per_mol": 97.9}
{"bond": "C-H", "radicals_formed": "CC(C)(C)C(Cl)C[CH]O + [H]", "bond_dissociation_enthalpy_kcal_per_mol": 95.3}
{"bond": "O-H", "radicals_formed": "CC(C)(C)C(Cl)CC[O] + [H]", "bond_dissociation_enthalpy_kcal_per_mol": 104.9}